## Computed reaction enthalpies from bond strengths (gas phase, 298.15 K, bond dissociation enthalpies in kJ/mol, machine-learned potential, ±2 kJ/mol)

O=C1OCCC1S + ClCl (chlorine) -> O=C1OC(Cl)CC1S + Cl (hydrogen chloride)
Broken: C-H in O=C1OCCC1S 409.8, Cl-Cl in ClCl (chlorine) 242.0
Formed: C-Cl in O=C1OC(Cl)CC1S 348.3, H-Cl in Cl (hydrogen chloride) 431.1
ΔH = 651.8 - 779.4 = -127.6 kJ/mol